Calculated conformers of C=CN1C=CC=CC1 (gas phase, atoms numbered as in the SMILES, hydrogens last, ±0.4 kJ/mol)

conformer,shape,relative energy (kJ/mol)
1,C1-C2-N3-C4 -179°,0.00
2,C1-C2-N3-C4 -1°,17.25